Computed conformers of FC[C@@H]1CCCO[C@@H](/C=N\[C@@H]2CCCN2)[C@@H]1C(F)F (isolated molecules, atoms numbered as in the SMILES, hydrogens last, machine-learned potential, ±0.1 kcal/mol)

conformer: shape, energy above the lowest (kcal/mol)
1: F1-C2-C3-C4 -60°; O7-C8-C9-N10 -75°; C9-N10-C11-C12 -85°; C8-C16-C17-F18 51°, 0.00
2: F1-C2-C3-C4 -173°; O7-C8-C9-N10 -121°; C9-N10-C11-C12 102°; C8-C16-C17-F18 -177°, 0.09
3: F1-C2-C3-C4 -58°; O7-C8-C9-N10 -129°; C9-N10-C11-C12 -178°; C8-C16-C17-F18 -68°, 1.19
4: F1-C2-C3-C4 70°; O7-C8-C9-N10 -138°; C9-N10-C11-C12 -176°; C8-C16-C17-F18 68°, 1.62
5: F1-C2-C3-C4 -161°; O7-C8-C9-N10 -82°; C9-N10-C11-C12 -166°; C8-C16-C17-F18 77°, 2.38